# Computed enthalpies of isomers of C16H20N4O2S2 (gas phase, 298.15 K, ±1 kcal/mol)

| isomer | enthalpy above the lowest of these (kcal/mol) |
| --- | --- |
| O=S(=O)(N[C@@H]1C[C@@H]2SCN[C@H]2CCN1)c1cccc2ncccc12 | 13.6 |
| O=S(=O)(NC1CCSCC1)c1ccccc1NCc1cnccn1 | 12.2 |
| CSc1nccc2nc(SCCOC(=O)[C@@H]3CCCNC3)ncc12 | 0.0 |